Calculated conformers (gas phase, atoms numbered as in the SMILES, hydrogens last, ±0.4 kJ/mol)

CO[C@H]1C[C@@H]([N+](=O)[O-])CCC[C@H]1C=O

conformer	shape	ΔE (kJ/mol)
1	C1-O2-C3-C4 67°; C4-C5-N6-O7 -130°; C11-C12-C13-O14 -12°	0.0
2	C1-O2-C3-C4 71°; C4-C5-N6-O7 -130°; C11-C12-C13-O14 -155°	3.9
3	C1-O2-C3-C4 78°; C4-C5-N6-O7 68°; C11-C12-C13-O14 -10°	4.5
4	C1-O2-C3-C4 166°; C4-C5-N6-O7 -126°; C11-C12-C13-O14 -109°	4.7
5	C1-O2-C3-C4 70°; C4-C5-N6-O7 -141°; C11-C12-C13-O14 -93°	5.3

CO[C@H]1C[C@@H]([N+](=O)[O-])CCC[C@@H]1C=O

conformer	shape	ΔE (kJ/mol)
1	C1-O2-C3-C4 85°; C4-C5-N6-O7 -120°; C11-C12-C13-O14 -112°	0.0
2	C1-O2-C3-C4 81°; C4-C5-N6-O7 -123°; C11-C12-C13-O14 5°	1.4
3	C1-O2-C3-C4 66°; C4-C5-N6-O7 -145°; C11-C12-C13-O14 -124°	5.6
4	C1-O2-C3-C4 92°; C4-C5-N6-O7 -52°; C11-C12-C13-O14 -124°	6.9
5	C1-O2-C3-C4 74°; C4-C5-N6-O7 -109°; C11-C12-C13-O14 -21°	9.7

CO[C@H]1C[C@@H]([Si](C)(C)C)[C@](NC(C)=O)(C(=O)Oc2nnno2)N1

conformer	shape	ΔE (kJ/mol)
1	C1-O2-C3-C4 79°; C4-C5-Si6-C7 66°; C5-C10-N11-C12 -91°; C10-N11-C12-C13 -180°; C5-C10-C15-O16 -7°; hydrogen bond N11-H···O2 2.15 Å	0.0
2	C1-O2-C3-C4 78°; C4-C5-Si6-C7 -169°; C5-C10-N11-C12 -90°; C10-N11-C12-C13 -177°; C5-C10-C15-O16 -173°; hydrogen bond N11-H···O2 2.16 Å	3.6
3	C1-O2-C3-C4 180°; C4-C5-Si6-C7 -59°; C5-C10-N11-C12 -179°; C10-N11-C12-C13 -172°; C5-C10-C15-O16 -91°	4.6
4	C1-O2-C3-C4 176°; C4-C5-Si6-C7 -174°; C5-C10-N11-C12 169°; C10-N11-C12-C13 -169°; C5-C10-C15-O16 97°; hydrogen bond N23-H···O14 2.26 Å	5.4
5	C1-O2-C3-C4 169°; C4-C5-Si6-C7 -178°; C5-C10-N11-C12 74°; C10-N11-C12-C13 176°; C5-C10-C15-O16 115°; hydrogen bond N23-H···O14 2.17 Å	20.9

CO[C@H]1C[C@@H]([Si](C)(C)C)[C@@](NC(C)=O)(C(=O)Oc2nnno2)N1

conformer	shape	ΔE (kJ/mol)
1	C1-O2-C3-C4 175°; C4-C5-Si6-C7 60°; C5-C10-N11-C12 -65°; C10-N11-C12-C13 180°; C5-C10-C15-O16 -112°; hydrogen bond N23-H···O14 2.25 Å	0.0
2	C1-O2-C3-C4 74°; C4-C5-Si6-C7 -160°; C5-C10-N11-C12 88°; C10-N11-C12-C13 -176°; C5-C10-C15-O16 11°	4.1
3	C1-O2-C3-C4 -64°; C4-C5-Si6-C7 61°; C5-C10-N11-C12 -62°; C10-N11-C12-C13 176°; C5-C10-C15-O16 -112°	6.6
4	C1-O2-C3-C4 -57°; C4-C5-Si6-C7 -58°; C5-C10-N11-C12 178°; C10-N11-C12-C13 -167°; C5-C10-C15-O16 -91°	7.1
5	C1-O2-C3-C4 -65°; C4-C5-Si6-C7 -60°; C5-C10-N11-C12 -63°; C10-N11-C12-C13 -179°; C5-C10-C15-O16 -116°	7.4

CO[C@H]1C[C@]1(C)Br

conformer	shape	ΔE (kJ/mol)
1	C1-O2-C3-C4 -158°	0.0
2	C1-O2-C3-C4 83°	2.7

CO[C@H]1C[C@@]1(C)Br

conformer	shape	ΔE (kJ/mol)
1	C1-O2-C3-C4 -157°	0.0
2	C1-O2-C3-C4 81°	5.1